## Reaction energies, computed (gas phase, 298.15 K, machine-learned potential, ±3 kJ/mol)

reaction: reaction enthalpy (kJ/mol)
- COC(=O)CC(C)(C)N + O ⇌ CC(C)(N)CC(=O)O + CO: 16.2
- COC(=O)CC(C)(C)N + C ⇌ CC + COC(=O)CC(C)N: 22.0